Calculated electron affinities of radicals (gas phase, 298.15 K, machine-learned potential, ±0.5 kcal/mol)

radical,anion,electron affinity (kcal/mol)
[CH2]S(=O)(=O)Cc1cccc(C(=O)N=[N+]=[N-])c1,[CH2-]S(=O)(=O)Cc1cccc(C(=O)N=[N+]=[N-])c1,60.1
CS(=O)(=O)[CH]c1cccc(C(=O)N=[N+]=[N-])c1,CS(=O)(=O)[CH-]c1cccc(C(=O)N=[N+]=[N-])c1,61.8
COC(=O)[CH]CCCC(=O)OC,COC(=O)[CH-]CCCC(=O)OC,40.9
COC(=O)[C]1CC(N)CO1,COC(=O)[C-]1CC(N)CO1,24.8
[CH2]S(=O)(=O)c1nc(F)c[nH]1,[CH2-]S(=O)(=O)c1nc(F)c[nH]1,63.5
CS(=O)(=O)C1=NC(F)=C[N]1,CS(=O)(=O)c1nc(F)c[n-]1,83.2
CC(C)C1C[CH]C(=O)C(Cl)C1,CC(C)C1C[CH-]C(=O)C(Cl)C1,46.1
CC(C)C1CCC(=O)[C](Cl)C1,CC(C)C1CCC(=O)[C-](Cl)C1,43.9
N[CH]C(=O)OCN,N[CH-]C(=O)OCN,22.0
[NH]CC(=O)OCN,[NH-]CC(=O)OCN,32.7